Conformers (calculated, isolated molecules, atoms numbered as in the SMILES, hydrogens last, ±0.004 eV):

C=Cc1cccc2ncc3nc(/C=N\O)nc(OC)c3c12

conformer: shape, relative energy (eV)
1: C1-C2-C3-C4 -33°; N11-C12-C13-N14 0°; C13-N14-O15-H30 0°; N16-C17-O18-C19 -3°; hydrogen bond O15-H···N11 1.75 Å, 0.000
2: C1-C2-C3-C4 121°; N11-C12-C13-N14 0°; C13-N14-O15-H30 0°; N16-C17-O18-C19 -3°; hydrogen bond O15-H···N11 1.75 Å, 0.044
3: C1-C2-C3-C4 -33°; N11-C12-C13-N14 178°; C13-N14-O15-H30 -1°; N16-C17-O18-C19 -4°; hydrogen bond O15-H···N16 1.76 Å, 0.048
4: C1-C2-C3-C4 121°; N11-C12-C13-N14 178°; C13-N14-O15-H30 -1°; N16-C17-O18-C19 -4°; hydrogen bond O15-H···N16 1.76 Å, 0.090

C=Cc1ccccc1/C(N)=N/O

1: C1-C2-C3-C4 -32°; C7-C8-C9-N10 134°; C8-C9-N10-H20 -23°; C9-N11-O12-H22 -180°, 0.000
2: C1-C2-C3-C4 -35°; C7-C8-C9-N10 123°; C8-C9-N10-H20 166°; C9-N11-O12-H22 177°, 0.003
3: C1-C2-C3-C4 -26°; C7-C8-C9-N10 53°; C8-C9-N10-H20 169°; C9-N11-O12-H22 -179°, 0.022
4: C1-C2-C3-C4 16°; C7-C8-C9-N10 115°; C8-C9-N10-H20 -164°; C9-N11-O12-H22 -180°, 0.032